Conformers of CC#C[C@@H](CC(C)(C)C)C(=O)O (calculated, isolated molecules, atoms numbered as in the SMILES, hydrogens last, ±0.4 kJ/mol)

| conformer | shape | relative energy (kJ/mol) |
| --- | --- | --- |
| 1 | C3-C4-C5-C6 -159°; C4-C5-C6-C7 67°; C3-C4-C10-O11 -88°; C4-C10-O12-H28 -177° | 0.00 |
| 2 | C3-C4-C5-C6 -83°; C4-C5-C6-C7 175°; C3-C4-C10-O11 123°; C4-C10-O12-H28 -179° | 4.41 |
| 3 | C3-C4-C5-C6 -82°; C4-C5-C6-C7 177°; C3-C4-C10-O11 -176°; C4-C10-O12-H28 -2° | 6.07 |
| 4 | C3-C4-C5-C6 71°; C4-C5-C6-C7 -54°; C3-C4-C10-O11 -13°; C4-C10-O12-H28 179° | 9.18 |
| 5 | C3-C4-C5-C6 54°; C4-C5-C6-C7 163°; C3-C4-C10-O11 -174°; C4-C10-O12-H28 -4° | 9.43 |